## Reaction energies (calculated, gas phase, 298.15 K, machine-learned potential, ±0.03 eV)

reaction: type | ΔH (eV)
Fc1ccc(S)nc1 + nitric acid, O[N+](=O)[O-] → O=[N+]([O-])c1cc(S)ncc1F + water, O: nitration of the aromatic ring with nitric acid | -0.896
Fc1ccc(S)nc1 + nitric acid, O[N+](=O)[O-] → O=[N+]([O-])c1cc(F)cnc1S + water, O: nitration of the aromatic ring with nitric acid | -1.099
c1nc2c([nH]1)CSCC2 + nitric acid, O[N+](=O)[O-] → O=[N+]([O-])c1nc2c([nH]1)CSCC2 + water, O: nitration of the aromatic ring with nitric acid | -1.188
c1nc2c([nH]1)CSCC2 + hydrogen peroxide, OO → O=S1CCc2nc[nH]c2C1 + water, O: oxidation of the sulfur atom with hydrogen peroxide | -2.251
OC=CC1CCC1 + water, O → OCC(O)C1CCC1: addition of water to the C=C bond | -0.362
OC=CC1CCC1 + hydrogen, [H][H] → CCCCC=CO: opening of the four-membered ring with hydrogen | -1.450
CC1CCN(C=O)C(=O)C1 + chlorine, ClCl → CC1CC(=O)N(C=O)CC1Cl + hydrogen chloride, Cl: chlorination of a saturated carbon | -1.292
CC1CCN(C=O)C(=O)C1 + chlorine, ClCl → CC1CC(=O)N(C=O)C(Cl)C1 + hydrogen chloride, Cl: chlorination of a saturated carbon | -1.310
CC(C)C(=O)CC(=O)CCl + chlorine, ClCl → CC(CCl)C(=O)CC(=O)CCl + hydrogen chloride, Cl: chlorination of a saturated carbon | -1.193
CC(C)C(=O)CC(=O)CCl + water, O → CC(C)C(=O)CC(O)(O)CCl: hydration of the carbonyl group | -0.429
CC1CCCNC1C(C)(C)C + chlorine, ClCl → CC1CCCNC1C(C)(C)CCl + hydrogen chloride, Cl: chlorination of a saturated carbon | -1.228
CC1CCCNC1C(C)(C)C + chlorine, ClCl → CC1CCC(Cl)NC1C(C)(C)C + hydrogen chloride, Cl: chlorination of a saturated carbon | -1.620
O=C(O)CC[SiH3] → CC[SiH3] + carbon dioxide, O=C=O: loss of carbon dioxide | -0.277
O=C(O)CC[SiH3] + chlorine, ClCl → O=C(O)C(Cl)C[SiH3] + hydrogen chloride, Cl: chlorination of a saturated carbon | -1.104
COc1cnc(C)[nH]1 + chlorine, ClCl → COc1[nH]c(C)nc1Cl + hydrogen chloride, Cl: chlorination of the aromatic ring | -1.115
COc1cnc(C)[nH]1 + nitric acid, O[N+](=O)[O-] → COc1[nH]c(C)nc1[N+](=O)[O-] + water, O: nitration of the aromatic ring with nitric acid | -1.174